Calculated bond lengths and angles (gas phase, atoms numbered as in the SMILES, hydrogens last)

**C#CC[C@@H](Br)[C@@H]1CC[C@H](C)C1**

bond	length (Å)
C1#C2	1.205
C2-C3	1.463
C3-C4	1.528
C4-Br5	1.964
C4-C6	1.517
C6-C7	1.548
C7-C8	1.539
C8-C9	1.530
C9-C10	1.517
C9-C11	1.526
C11-C6	1.529

angle	value (degrees)
C1-C2-C3	179.0
C2-C3-C4	111.5
C3-C4-Br5	107.0
C3-C4-C6	113.8
Br5-C4-C6	111.5
C4-C6-C7	115.6
C4-C6-C11	115.3
C7-C6-C11	105.3
C6-C7-C8	105.4
C7-C8-C9	105.3
C8-C9-C10	114.2
C8-C9-C11	101.8
C10-C9-C11	114.5
C9-C11-C6	103.5

**C#CC[C@@H](Br)[C@H]1CC[C@H](C)C1**

bond	length (Å)
C1#C2	1.205
C2-C3	1.462
C3-C4	1.528
C4-Br5	1.965
C4-C6	1.518
C6-C7	1.539
C7-C8	1.525
C8-C9	1.527
C9-C10	1.517
C9-C11	1.535
C11-C6	1.547

angle	value (degrees)
C1-C2-C3	178.7
C2-C3-C4	111.3
C3-C4-Br5	107.1
C3-C4-C6	114.0
Br5-C4-C6	111.3
C4-C6-C7	114.0
C4-C6-C11	115.4
C7-C6-C11	105.7
C6-C7-C8	104.1
C7-C8-C9	103.0
C8-C9-C10	114.7
C8-C9-C11	103.1
C10-C9-C11	113.8
C9-C11-C6	106.0